## Bond lengths and angles (calculated, isolated molecules, atoms numbered as in the SMILES, hydrogens last)

### O=C(O)/C=C/C=C/C=C/Oc1ccccc1

bond: length (Å)
O1=C2: 1.207
C2-O3: 1.352
C2-C4: 1.469
C4=C5: 1.344
C5-C6: 1.440
C6=C7: 1.350
C7-C8: 1.440
C8=C9: 1.340
C9-O10: 1.359
O10-C11: 1.376
C11:C12: 1.390
C12:C13: 1.388
C13:C14: 1.393
C14:C15: 1.388
C15:C16: 1.393
C16:C11: 1.389

angle: value (degrees)
O1-C2-O3: 122.3
O1-C2-C4: 126.2
O3-C2-C4: 111.5
C2-C4-C5: 120.0
C4-C5-C6: 124.4
C5-C6-C7: 122.3
C6-C7-C8: 124.4
C7-C8-C9: 121.4
C8-C9-O10: 121.1
C9-O10-C11: 117.4
O10-C11-C12: 116.4
O10-C11-C16: 122.5
C12-C11-C16: 121.0
C11-C12-C13: 119.3

### O=C(O)/C=C/C=C\C=C/Oc1ccccc1

bond: length (Å)
O1=C2: 1.207
C2-O3: 1.352
C2-C4: 1.470
C4=C5: 1.344
C5-C6: 1.442
C6=C7: 1.353
C7-C8: 1.445
C8=C9: 1.341
C9-O10: 1.362
O10-C11: 1.376
C11:C12: 1.389
C12:C13: 1.393
C13:C14: 1.388
C14:C15: 1.393
C15:C16: 1.387
C16:C11: 1.390

angle: value (degrees)
O1-C2-O3: 122.3
O1-C2-C4: 126.2
O3-C2-C4: 111.5
C2-C4-C5: 120.1
C4-C5-C6: 123.5
C5-C6-C7: 125.2
C6-C7-C8: 126.0
C7-C8-C9: 123.2
C8-C9-O10: 121.3
C9-O10-C11: 117.5
O10-C11-C12: 122.6
O10-C11-C16: 116.4
C12-C11-C16: 121.0
C11-C12-C13: 119.0

### O=C(O)/C=C/C=C\C=C\Oc1ccccc1

bond: length (Å)
O1=C2: 1.207
C2-O3: 1.352
C2-C4: 1.470
C4=C5: 1.344
C5-C6: 1.442
C6=C7: 1.353
C7-C8: 1.443
C8=C9: 1.339
C9-O10: 1.358
O10-C11: 1.376
C11:C12: 1.389
C12:C13: 1.393
C13:C14: 1.389
C14:C15: 1.393
C15:C16: 1.387
C16:C11: 1.390

angle: value (degrees)
O1-C2-O3: 122.3
O1-C2-C4: 126.1
O3-C2-C4: 111.6
C2-C4-C5: 120.0
C4-C5-C6: 123.6
C5-C6-C7: 124.9
C6-C7-C8: 126.4
C7-C8-C9: 120.8
C8-C9-O10: 121.0
C9-O10-C11: 117.5
O10-C11-C12: 122.5
O10-C11-C16: 116.4
C12-C11-C16: 121.0
C11-C12-C13: 119.0

### O=C(O)/C=C/C=C\C=C/[N+](=O)[O-]

bond: length (Å)
O1=C2: 1.206
C2-O3: 1.348
C2-C4: 1.475
C4=C5: 1.342
C5-C6: 1.444
C6=C7: 1.354
C7-C8: 1.446
C8=C9: 1.342
C9-N10: 1.449
N10=O11: 1.226
N10-O12: 1.224

angle: value (degrees)
O1-C2-O3: 122.9
O1-C2-C4: 125.6
O3-C2-C4: 111.5
C2-C4-C5: 119.8
C4-C5-C6: 122.6
C5-C6-C7: 126.5
C6-C7-C8: 123.3
C7-C8-C9: 129.8
C8-C9-N10: 125.9
C9-N10-O11: 115.3
C9-N10-O12: 120.0
O11-N10-O12: 124.7